Computed conformers (isolated molecules, atoms numbered as in the SMILES, hydrogens last, from a machine-learned potential, ±0.1 kcal/mol):

C=C(Br)/C=C/CF:

conformer	shape	energy above the lowest (kcal/mol)
1	C1-C2-C4-C5 -180°; C4-C5-C6-F7 0°	0.00
2	C1-C2-C4-C5 -41°; C4-C5-C6-F7 -1°	2.98

CC(C)(C)CSCBr:

conformer	shape	energy above the lowest (kcal/mol)
1	C1-C2-C5-S6 -59°; C2-C5-S6-C7 95°; C5-S6-C7-Br8 67°	0.00
2	C1-C2-C5-S6 59°; C2-C5-S6-C7 180°; C5-S6-C7-Br8 -70°	0.18
3	C1-C2-C5-S6 61°; C2-C5-S6-C7 97°; C5-S6-C7-Br8 178°	2.95
4	C1-C2-C5-S6 61°; C2-C5-S6-C7 180°; C5-S6-C7-Br8 179°	3.34

COC[C@H]1CC[C@@H](c2ccc([N+](=O)[O-])cc2)C1:

conformer	shape	energy above the lowest (kcal/mol)
1	C1-O2-C3-C4 -180°; O2-C3-C4-C5 -57°; C6-C7-C8-C9 60°; C10-C11-N12-O13 -179°	0.00
2	C1-O2-C3-C4 179°; O2-C3-C4-C5 -59°; C6-C7-C8-C9 -121°; C10-C11-N12-O13 2°	0.01
3	C1-O2-C3-C4 -180°; O2-C3-C4-C5 62°; C6-C7-C8-C9 -121°; C10-C11-N12-O13 1°	1.19
4	C1-O2-C3-C4 -179°; O2-C3-C4-C5 -59°; C6-C7-C8-C9 -129°; C10-C11-N12-O13 179°	1.22

C[C@H]1CCS[C@@]1(C)C(C)(C)C:

conformer	shape	energy above the lowest (kcal/mol)
1	S5-C6-C8-C9 -169°	0.00
2	S5-C6-C8-C9 -69°	0.85

COC[C@H]1C=CCC[C@H]1c1ccc(OC)cc1:

conformer	shape	energy above the lowest (kcal/mol)
1	C1-O2-C3-C4 -178°; O2-C3-C4-C5 -66°; C8-C9-C10-C11 35°; C12-C13-O14-C15 180°	0.00
2	C1-O2-C3-C4 172°; O2-C3-C4-C5 175°; C8-C9-C10-C11 -109°; C12-C13-O14-C15 0°	0.28
3	C1-O2-C3-C4 -179°; O2-C3-C4-C5 57°; C8-C9-C10-C11 24°; C12-C13-O14-C15 179°	0.58
4	C1-O2-C3-C4 -177°; O2-C3-C4-C5 68°; C8-C9-C10-C11 79°; C12-C13-O14-C15 180°	0.62

COC[C@H]1C=CCC[C@@H]1c1ccc(OC)cc1:

conformer	shape	energy above the lowest (kcal/mol)
1	C1-O2-C3-C4 -179°; O2-C3-C4-C5 -65°; C8-C9-C10-C11 -55°; C12-C13-O14-C15 179°	0.00
2	C1-O2-C3-C4 179°; O2-C3-C4-C5 63°; C8-C9-C10-C11 -63°; C12-C13-O14-C15 179°	0.10
3	C1-O2-C3-C4 80°; O2-C3-C4-C5 62°; C8-C9-C10-C11 -62°; C12-C13-O14-C15 180°	0.99